Distorted molecules: calculated positions (bohr) and forces (hartree/bohr, ±0.00018); atoms in the order of the SMILES, hydrogens last

# CC(C)C(=O)CCO

Energy above the relaxed shape: 0.0436 hartree

atom x y z Fx Fy Fz
C1 1.454 3.927 2.030 -0.0180 0.0267 0.0098
C2 1.703 1.241 1.284 0.0055 -0.0518 0.0150
C3 3.970 0.806 -0.540 -0.1276 -0.0023 -0.0850
C4 -0.831 0.244 0.208 -0.0131 0.0128 -0.0366
O5 -2.487 1.683 -0.620 0.0275 -0.0161 0.0209
C6 -1.171 -2.621 -0.072 0.0290 0.0215 -0.0442
C7 -3.700 -3.461 -0.919 0.0002 0.0535 -0.0449
O8 -4.116 -2.477 -3.477 -0.0035 0.0161 -0.0065
H9 1.059 5.105 0.334 0.0007 -0.0068 0.0136
H10 -0.059 4.224 3.463 0.0041 -0.0034 -0.0157
H11 3.096 4.668 2.978 0.0128 -0.0003 -0.0023
H12 2.144 -0.093 2.940 -0.0090 0.0226 -0.0146
H13 3.437 1.947 -2.370 0.0156 -0.0154 0.0321
H14 4.121 -1.086 -1.274 0.0028 -0.0099 0.0071
H15 5.536 1.456 0.151 0.0921 0.0360 0.0420
H16 0.385 -3.406 -1.311 -0.0165 0.0105 0.0116
H17 -0.854 -3.281 1.690 0.0153 -0.0297 0.0626
H18 -3.835 -5.473 -1.042 -0.0063 -0.0090 0.0011
H19 -5.058 -2.513 0.238 -0.0151 -0.0075 0.0140
H20 -4.161 -0.560 -3.586 0.0034 -0.0477 0.0199

# O[C@@H](CC1CC1)c1ccncc1

Energy above the relaxed shape: 0.0207 hartree

atom x y z Fx Fy Fz
O1 -0.688 3.229 -1.210 0.0056 -0.0026 0.0086
C2 -0.780 1.271 0.584 -0.0117 -0.0227 0.0199
C3 -1.075 -1.374 -0.645 -0.0390 0.0388 -0.0081
C4 -3.538 -1.402 -2.089 -0.0265 -0.0222 -0.0157
C5 -3.710 -0.609 -4.859 0.0104 -0.0141 0.0133
C6 -3.950 -3.430 -4.168 0.0467 0.0479 0.0082
C7 1.593 1.185 2.075 0.0486 0.0306 0.0053
C8 1.795 -0.007 4.454 -0.0387 -0.0003 -0.0290
C9 3.977 -0.043 5.742 0.0582 0.0169 -0.0095
N10 6.141 1.039 4.838 0.0024 0.0075 -0.0078
C11 6.095 2.272 2.590 -0.0613 -0.0272 0.0247
C12 3.827 2.437 1.161 -0.0075 -0.0304 0.0396
H13 -2.092 2.957 -2.297 -0.0078 0.0001 -0.0082
H14 -2.409 1.491 1.949 0.0127 0.0027 -0.0134
H15 0.430 -1.603 -1.908 0.0256 -0.0072 -0.0190
H16 -1.075 -2.823 0.730 0.0023 -0.0140 0.0171
H17 -5.286 -1.076 -0.977 0.0157 0.0010 -0.0057
H18 -5.369 0.352 -5.500 -0.0072 0.0025 -0.0001
H19 -1.978 0.062 -5.747 -0.0035 -0.0059 0.0014
H20 -2.266 -4.514 -4.597 -0.0052 -0.0030 0.0001
H21 -5.693 -4.288 -4.404 -0.0287 -0.0143 -0.0015
H22 0.186 -0.961 5.253 -0.0066 -0.0005 0.0009
H23 4.237 -0.945 7.538 -0.0048 -0.0034 0.0053
H24 7.729 3.199 1.967 0.0233 0.0080 -0.0050
H25 3.809 3.453 -0.537 -0.0031 0.0116 -0.0213

# C#CC[C@@H]1O[C@H]1CC

Energy above the relaxed shape: 0.0075 hartree

atom x y z Fx Fy Fz
C1 -1.769 -3.419 6.109 0.0097 0.0112 -0.0097
C2 -0.351 -1.912 5.146 0.0081 0.0002 -0.0007
C3 1.453 -0.149 3.942 -0.0310 0.0136 -0.0048
C4 1.567 -0.586 1.090 -0.0012 0.0223 0.0173
O5 2.630 1.488 -0.316 0.0008 -0.0085 -0.0015
C6 0.009 0.868 -0.666 0.0004 0.0052 0.0183
C7 -0.760 -0.075 -3.189 0.0441 0.0072 -0.0047
C8 -0.635 2.065 -5.105 -0.0413 -0.0187 -0.0277
H9 -3.047 -4.741 6.835 -0.0078 -0.0077 0.0062
H10 3.287 -0.296 4.769 0.0140 -0.0055 0.0051
H11 0.807 1.820 4.356 0.0046 -0.0139 -0.0074
H12 2.229 -2.418 0.591 0.0043 -0.0118 -0.0084
H13 -1.198 2.298 0.196 -0.0019 -0.0025 -0.0019
H14 0.617 -1.527 -3.722 -0.0023 0.0003 -0.0001
H15 -2.512 -0.987 -3.006 -0.0290 -0.0078 -0.0034
H16 -2.126 3.446 -4.696 0.0073 0.0022 0.0009
H17 1.175 2.941 -5.219 0.0120 0.0053 0.0029
H18 -1.151 1.304 -7.039 0.0091 0.0088 0.0197

# CSC[C@@H](OC(C)=O)[C@@H]1CO1

Energy above the relaxed shape: 0.0228 hartree

atom x y z Fx Fy Fz
C1 -3.214 5.053 1.894 -0.0337 -0.0233 0.0092
S2 -0.311 5.474 0.333 0.0140 0.0116 -0.0041
C3 -0.045 2.514 -1.239 -0.0266 -0.0119 -0.0009
C4 0.750 0.321 0.475 -0.0128 0.0164 0.0038
O5 0.343 -1.965 -0.772 -0.0227 -0.0199 -0.0074
C6 -2.090 -2.881 -0.579 0.0695 -0.0763 -0.0592
C7 -2.212 -5.518 -1.909 0.0328 0.0238 -0.0094
O8 -3.781 -1.949 0.422 -0.0593 0.0481 0.0427
C9 3.484 0.484 1.079 -0.0294 0.0596 0.0424
C10 5.377 -1.034 0.097 0.0480 -0.0492 -0.0775
O11 4.488 -1.546 2.490 0.0005 -0.0118 0.0282
H12 -3.621 6.740 3.001 0.0014 0.0002 -0.0025
H13 -4.849 4.671 0.587 0.0180 0.0075 0.0086
H14 -3.193 3.421 3.225 0.0028 0.0119 -0.0080
H15 1.284 2.685 -2.749 0.0108 0.0043 -0.0102
H16 -1.917 2.098 -2.130 0.0145 0.0007 0.0083
H17 -0.438 0.315 2.191 0.0098 0.0036 -0.0034
H18 -0.808 -6.769 -0.977 -0.0130 0.0057 -0.0053
H19 -1.583 -5.313 -3.933 -0.0060 -0.0008 0.0211
H20 -4.102 -6.233 -1.877 -0.0080 -0.0044 0.0045
H21 4.017 2.353 1.889 -0.0050 -0.0132 -0.0091
H22 4.879 -2.485 -1.390 0.0037 0.0168 0.0189
H23 7.332 -0.372 -0.170 -0.0092 0.0003 0.0093

# CS[C@@H]1CC[C@H](C=O)C1=O

Energy above the relaxed shape: 0.0895 hartree

atom x y z Fx Fy Fz
C1 0.829 -3.924 -3.836 -0.1552 0.0961 -0.0660
S2 -1.083 -3.233 -1.078 0.0160 0.0117 0.0126
C3 1.403 -1.608 0.906 -0.0898 0.0774 -0.0059
C4 0.238 -0.756 3.579 -0.0744 -0.0615 -0.0839
C5 -1.646 1.356 3.053 0.1090 -0.0023 -0.0887
C6 -0.105 2.859 0.652 -0.0163 0.0211 0.0664
C7 -1.845 4.045 -1.231 0.0033 0.0204 -0.0283
O8 -4.113 4.256 -1.128 0.0006 -0.0088 0.0154
C9 1.705 1.074 -0.465 0.0332 -0.0503 -0.0278
O10 3.162 1.507 -2.242 -0.0262 -0.0048 0.0324
H11 2.096 -5.056 -3.432 0.1262 -0.1118 0.0404
H12 -0.621 -4.947 -5.221 0.0334 0.0262 0.0265
H13 1.592 -2.161 -4.650 -0.0067 -0.0102 0.0007
H14 2.916 -2.737 0.939 0.0617 -0.0387 0.0037
H15 -0.780 -2.381 4.355 0.0041 -0.0004 0.0027
H16 1.763 -0.477 4.616 0.0636 0.0301 0.0561
H17 -3.376 0.994 2.319 -0.0508 -0.0277 -0.0202
H18 -1.815 2.535 4.475 -0.0077 0.0599 0.0713
H19 1.246 4.388 1.506 -0.0283 -0.0199 -0.0148
H20 -0.919 4.864 -2.941 0.0044 -0.0068 0.0077

# C=C(/C=C\C#CC)C(=O)O

Energy above the relaxed shape: 0.0903 hartree

atom x y z Fx Fy Fz
C1 -1.256 1.861 1.549 -0.0142 0.0132 0.0189
C2 -1.535 2.207 -0.951 -0.0210 0.0059 0.0789
C3 0.047 0.781 -2.393 -0.0850 0.1426 -0.1907
C4 1.585 -0.932 -2.762 0.0908 -0.1137 0.0273
C5 2.220 -2.316 -0.551 0.0192 -0.0257 0.0079
C6 2.833 -3.584 1.250 -0.0004 0.0002 0.0012
C7 3.528 -5.100 3.444 -0.0003 -0.0001 0.0005
C8 -3.502 3.991 -1.897 0.0027 -0.0018 -0.0158
O9 -3.839 4.487 -4.095 0.0007 -0.0009 0.0032
O10 -4.908 5.036 -0.049 0.0031 -0.0028 0.0016
H11 0.175 0.610 2.284 -0.0006 -0.0007 -0.0007
H12 -2.462 2.848 2.860 0.0013 0.0009 0.0038
H13 -0.343 1.806 -4.810 0.0093 -0.0252 0.0651
H14 2.508 -1.550 -4.482 -0.0063 0.0084 -0.0014
H15 3.191 -4.065 5.190 0.0001 -0.0001 0.0002
H16 2.422 -6.834 3.500 0.0003 0.0001 0.0003
H17 5.520 -5.610 3.371 -0.0003 0.0001 0.0001
H18 -6.094 6.129 -0.899 0.0007 -0.0003 -0.0004